# Calculated bonds broken and formed (isolated molecules, 298.15 K, bond dissociation enthalpies in kJ/mol, ±2 kJ/mol)

COC(=O)CCC(C)Cl + F -> COC(=O)CCF + CCCl: ΔH 66.6 kJ/mol
  broken: C-C in COC(=O)CCC(C)Cl 373.5, F-H in F 570.3
  formed: C-F in COC(=O)CCF 469.8, C-H in CCCl 407.4